**Electron affinities of radicals (computed, isolated molecules, 298.15 K, ±0.5 kcal/mol)**

radical: anion | electron affinity (kcal/mol)
[CH2]C(=O)NNC(=O)NC#N: [CH2-]C(=O)NNC(=O)NC#N | 63.9
CCCOC(=S)[CH]C#N: CCCOC(=S)[CH-]C#N | 69.5
CC(=O)N[N]C(=O)NC#N: CC(=O)N[N-]C(=O)NC#N | 70.9
CC(=O)[N]NC(=O)NC#N: CC(=O)[N-]NC(=O)NC#N | 74.6
CC(=O)NNC(=O)[N]C#N: CC(=O)NNC(=O)[N-]C#N | 93.1